Conformers, calculated (gas phase, atoms numbered as in the SMILES, hydrogens last, from a machine-learned potential, ±0.1 kcal/mol)

**O=C(O)n1nnnc1OCCCN1CCCCC[C@@H]2CCN[C@@H]21**

{"conformer": "1", "shape": "O1-C2-O3-H24 0°; O1-C2-N4-N5 180°; N7-C8-O9-C10 0°; C8-O9-C10-C11 118°; O9-C10-C11-C12 -83°; hydrogen bond N22-H···N7 2.29 Å", "energy_above_the_lowest_kcal_per_mol": 0.00}
{"conformer": "2", "shape": "O1-C2-O3-H24 3°; O1-C2-N4-N5 3°; N7-C8-O9-C10 -21°; C8-O9-C10-C11 -138°; O9-C10-C11-C12 59°", "energy_above_the_lowest_kcal_per_mol": 1.13}
{"conformer": "3", "shape": "O1-C2-O3-H24 178°; O1-C2-N4-N5 -175°; N7-C8-O9-C10 13°; C8-O9-C10-C11 165°; O9-C10-C11-C12 -53°; hydrogen bond O3-H···N5 2.02 Å", "energy_above_the_lowest_kcal_per_mol": 1.72}
{"conformer": "4", "shape": "O1-C2-O3-H24 -179°; O1-C2-N4-N5 176°; N7-C8-O9-C10 -7°; C8-O9-C10-C11 -80°; O9-C10-C11-C12 -54°; hydrogen bond O3-H···N5 2.02 Å", "energy_above_the_lowest_kcal_per_mol": 2.34}

**O=C(O)n1nnnc1[N+](=O)[O-]**

{"conformer": "1", "shape": "O1-C2-O3-H12 180°; O1-C2-N4-N5 -180°; N7-C8-N9-O10 89°; hydrogen bond O3-H···N5 2.09 Å", "energy_above_the_lowest_kcal_per_mol": 0.00}
{"conformer": "2", "shape": "O1-C2-O3-H12 0°; O1-C2-N4-N5 179°; N7-C8-N9-O10 91°", "energy_above_the_lowest_kcal_per_mol": 0.31}
{"conformer": "3", "shape": "O1-C2-O3-H12 0°; O1-C2-N4-N5 0°; N7-C8-N9-O10 90°", "energy_above_the_lowest_kcal_per_mol": 1.27}